Calculated positions (Å), displacements from the relaxed shape (Å), forces (eV/Å, ±0.009) and work on the way back, half of force times distance (eV), a distorted molecule. Atoms in the order of the SMILES, hydrogens last

**C[S@](=O)/C=C/C=C\c1ccc(C(F)(F)F)cc1**

atom x y z dx dy dz Fx Fy Fz work
C1 -2.364 -3.062 3.223 0.000 0.000 0.000 -0.003 0.023 -0.010 0.000
S2 -2.458 -3.024 1.426 0.000 0.000 0.000 -0.047 0.004 0.022 0.000
O3 -1.085 -3.234 0.917 0.000 0.000 0.000 0.042 -0.006 -0.015 0.000
C4 -2.804 -1.292 1.295 0.000 0.000 0.000 0.034 0.001 -0.019 0.000
C5 -1.961 -0.516 0.602 0.000 0.000 0.000 -0.035 0.022 0.008 0.000
C6 -2.187 0.899 0.378 0.000 0.000 0.000 -0.010 0.007 0.007 0.000
C7 -1.328 1.758 -0.205 0.000 0.000 0.000 -0.023 -0.093 0.117 0.000
C8 0.037 1.478 -0.668 0.000 0.000 0.000 -0.879 0.071 0.497 0.000
C9 0.915 0.645 0.029 0.000 0.000 0.000 0.039 -0.028 0.003 0.000
C10 2.200 0.410 -0.447 0.000 0.000 0.000 0.408 -0.645 0.679 0.000
C11 2.622 1.014 -1.622 0.000 0.000 0.000 1.866 -3.101 3.336 0.000
C12 4.008 0.799 -2.148 0.000 0.000 0.000 -0.022 0.270 -0.406 0.000
F13 4.747 1.916 -2.064 0.000 0.000 0.000 -0.062 -0.053 0.034 0.000
F14 4.662 -0.155 -1.481 0.000 0.000 0.000 -0.163 0.085 0.011 0.000
F15 3.997 0.446 -3.440 0.000 0.000 0.000 -0.025 0.002 0.075 0.000
C16 1.701 1.773 -2.136 -0.067 -0.096 0.182 4.016 5.103 -10.042 1.293
C17 0.492 2.102 -1.837 0.000 0.000 0.000 -4.388 0.034 2.782 0.000
H18 -2.130 -4.085 3.502 0.000 0.000 0.000 0.003 -0.026 0.010 0.000
H19 -3.326 -2.770 3.641 0.000 0.000 0.000 0.000 0.005 0.000 0.000
H20 -1.573 -2.385 3.540 0.000 0.000 0.000 0.002 -0.003 -0.003 0.000
H21 -3.729 -0.944 1.737 0.000 0.000 0.000 -0.021 0.009 0.009 0.000
H22 -1.083 -0.991 0.182 0.000 0.000 0.000 0.022 -0.014 -0.006 0.000
H23 -3.153 1.285 0.681 0.000 0.000 0.000 -0.019 -0.005 -0.007 0.000
H24 -1.679 2.769 -0.379 0.000 0.000 0.000 0.009 -0.004 -0.005 0.000
H25 0.606 0.193 0.959 0.000 0.000 0.000 0.001 -0.003 0.004 0.000
H26 2.869 -0.238 0.099 0.000 0.000 0.000 -0.043 -0.058 0.123 0.000
H27 2.105 2.343 -3.229 0.000 0.000 0.000 -1.063 -1.552 2.966 0.000
H28 -0.171 2.766 -2.376 0.000 0.000 0.000 0.358 -0.047 -0.170 0.000

Sum of the work: 1.293 eV. Energy above the relaxed shape: 1.416 eV